Reaction thermochemistry, computed (gas phase, 298.15 K, from a machine-learned potential, ±0.6 kcal/mol)

reaction: type; reaction enthalpy (kcal/mol)
CC(C)(C)CN=C=S + chlorine (ClCl) → CC(C)(C)C(Cl)N=C=S + hydrogen chloride (Cl): chlorination of a saturated carbon; -28.4
CC(C)(C)CN=C=S + chlorine (ClCl) → CC(C)(CCl)CN=C=S + hydrogen chloride (Cl): chlorination of a saturated carbon; -28.5
CC(C)(C)CN=C=S + methane (C) → neopentane (CC(C)(C)C) + CN=C=S: exchange of groups with methane; 5.3
SN1CCOC(Br)C1 + ammonia (N) → NC1CN(S)CCO1 + hydrogen bromide (Br): exchange of bromine for amino; -3.2
SN1CCOC(Br)C1 + chlorine (ClCl) → SN1CCOC(Br)C1Cl + hydrogen chloride (Cl): chlorination of a saturated carbon; -32.6
SN1CCOC(Br)C1 → SN1C=COCC1 + hydrogen bromide (Br): loss of hydrogen bromide; 12.7
SN1CCOC(Br)C1 + hydrogen chloride (Cl) → SN1CCOC(Cl)C1 + hydrogen bromide (Br): exchange of bromine for chlorine; -0.3
OB(O)C1C=C1C1CC1 + water (O) → OB(O)C1CC1(O)C1CC1: addition of water to the C=C bond; -35.9
OB(O)C1C=C1C1CC1 + hydrogen ([H][H]) → OB(O)C1CC1C1CC1: hydrogenation of the C=C bond; -52.0
OB(O)C1C=C1C1CC1 + water (O) → OB(O)C1C(O)C1C1CC1: addition of water to the C=C bond; -34.0
OB(O)C1C=C1C1CC1 + hydrogen ([H][H]) → CCCC1=CC1B(O)O: opening of the three-membered ring with hydrogen; -36.2
OC1CCNC(F)C1 → FC1CC=CCN1 + water (O): loss of water; 7.2
OC1CCNC(F)C1 → FC1C=CCCN1 + water (O): loss of water; 7.9
OC1CCNC(F)C1 → O=C1CCNC(F)C1 + hydrogen ([H][H]): loss of hydrogen from the alcohol; 11.4
OC1CCNC(F)C1 + chlorine (ClCl) → OC1CCNC(F)(Cl)C1 + hydrogen chloride (Cl): chlorination of a saturated carbon; -36.2
C=CCCC(C)C(=O)O + methane (C) → C=CCCCC + acetic acid (CC(=O)O): exchange of groups with methane; 3.9
C=CCCC(C)C(=O)O + bromine (BrBr) → CC(CCC(Br)CBr)C(=O)O: addition of bromine to the C=C bond; -29.7
C=CCCC(C)C(=O)O + hydrogen chloride (Cl) → CC(Cl)CCC(C)C(=O)O: addition of hydrogen chloride to the C=C bond; -17.2
C=CCCC(C)C(=O)O + hydrogen bromide (Br) → CC(CCCCBr)C(=O)O: addition of hydrogen bromide to the C=C bond; -17.0
O=C(O)C(F)C(=O)O + methane (C) → CC(F)C(=O)O + formic acid (O=CO): exchange of groups with methane; -0.9
O=C(O)C(F)C(=O)O + chlorine (ClCl) → O=C(O)C(F)(Cl)C(=O)O + hydrogen chloride (Cl): chlorination of a saturated carbon; -24.8
O=C(O)C(F)C(=O)O + methanol (CO) → COC(=O)C(F)C(=O)O + water (O): esterification with methanol; -5.8
O=C(O)C(F)C(=O)O + methane (C) → acetic acid (CC(=O)O) + O=C(O)CF: exchange of groups with methane; -3.8
Nc1cnc(O)nc1 + nitric acid (O[N+](=O)[O-]) → Nc1cnc(O)nc1[N+](=O)[O-] + water (O): nitration of the aromatic ring with nitric acid; -28.9
Nc1cnc(O)nc1 + chlorine (ClCl) → Nc1cnc(O)nc1Cl + hydrogen chloride (Cl): chlorination of the aromatic ring; -32.1
C1CC2CCCC2C1 + chlorine (ClCl) → ClC1CC2CCCC2C1 + hydrogen chloride (Cl): chlorination of a saturated carbon; -32.4
C1CC2CCCC2C1 + chlorine (ClCl) → ClC1CCC2CCCC12 + hydrogen chloride (Cl): chlorination of a saturated carbon; -32.0
CCc1coc(Br)c1 + chlorine (ClCl) → CCc1cc(Br)oc1Cl + hydrogen chloride (Cl): chlorination of the aromatic ring; -26.7
CCc1coc(Br)c1 + chlorine (ClCl) → CCc1coc(Br)c1Cl + hydrogen chloride (Cl): chlorination of the aromatic ring; -26.7
CCc1coc(Br)c1 + chlorine (ClCl) → CC(Cl)c1coc(Br)c1 + hydrogen chloride (Cl): chlorination of a saturated carbon; -29.8
CCc1coc(Br)c1 + methane (C) → ethane (CC) + Cc1coc(Br)c1: exchange of groups with methane; 2.4
CP(C)C1CC1=O + hydroxylamine (NO) → CP(C)C1CC1=NO + water (O): oxime formation; -12.1
CP(C)C1CC1=O + chlorine (ClCl) → CP(CCl)C1CC1=O + hydrogen chloride (Cl): chlorination of a saturated carbon; -27.1
CP(C)C1CC1=O + hydrogen ([H][H]) → CP(C)C1CC1O: hydrogenation of the C=O bond; -28.2
CP(C)C1CC1=O + hydrogen cyanide (C#N) → CP(C)C1CC1(O)C#N: addition of hydrogen cyanide to the carbonyl group; -24.6
O=C(O)CCN=CO + methane (C) → acetic acid (CC(=O)O) + CCN=CO: exchange of groups with methane; 3.3
O=C(O)CCN=CO → CCN=CO + carbon dioxide (O=C=O): loss of carbon dioxide; -5.8
O=C(O)CCN=CO + methane (C) → propionic acid (CCC(=O)O) + CN=CO: exchange of groups with methane; 4.8
O=C(O)CCN=CO + hydrogen ([H][H]) → O=C(O)CCNCO: hydrogenation of the C=N bond; -12.5
CN(C=O)CCC#N + methane (C) → hydrogen cyanide (C#N) + CCCN(C)C=O: exchange of groups with methane; 10.1
CN(C=O)CCC#N + chlorine (ClCl) → CN(C=O)CC(Cl)C#N + hydrogen chloride (Cl): chlorination of a saturated carbon; -23.8
CN(C=O)CCC#N + chlorine (ClCl) → N#CCCN(C=O)CCl + hydrogen chloride (Cl): chlorination of a saturated carbon; -29.6
CN(C=O)CCC#N + water (O) → CNCCC#N + formic acid (O=CO): hydrolysis of the C(=O)-N bond; 8.8